Bonds broken and formed (calculated, gas phase, 298.15 K, bond dissociation enthalpies in kJ/mol, ±1.8 kJ/mol):

C=NCCN + Cl → C=NCC(N)Cl + [H][H]: ΔH 35 kJ/mol
  broken: C-H in C=NCCN 389, Cl-H in Cl 431
  formed: C-Cl in C=NCC(N)Cl 350, H-H in [H][H] 435